## Bond strengths (computed, gas phase, 298.15 K, from a machine-learned potential, ±0.6 kcal/mol)

### COc1ccc(C2C=CC(OC)C=C2)cc1

| bond | radicals formed | bond dissociation enthalpy (kcal/mol) |
| --- | --- | --- |
| C-O | methyl radical, [CH3] + COC1C=CC(c2ccc([O])cc2)C=C1 | 64.2 |
| C-O | methoxy radical, C[O] + COC1C=CC(c2cc[c]cc2)C=C1 | 101.8 |
| C-C | COc1cc[c]cc1 + COC1C=C[CH]C=C1 | 79.6 |
| C-O | COc1ccc(C2C=C[CH]C=C2)cc1 + methoxy radical, C[O] | 61.8 |
| C-O | COc1ccc(C2C=CC([O])C=C2)cc1 + methyl radical, [CH3] | 84.1 |
| C-H | [CH2]Oc1ccc(C2C=CC(OC)C=C2)cc1 + hydrogen atom, [H] | 97.5 |
| C-H | COc1[c]cc(C2C=CC(OC)C=C2)cc1 + hydrogen atom, [H] | 112.7 |
| C-H | COc1c[c]c(C2C=CC(OC)C=C2)cc1 + hydrogen atom, [H] | 112.5 |
| C-H | COc1ccc([C]2C=CC(OC)C=C2)cc1 + hydrogen atom, [H] | 70.4 |
| C-H | COc1ccc(C2[C]=CC(OC)C=C2)cc1 + hydrogen atom, [H] | 110.0 |
| C-H | COc1ccc(C2C=[C]C(OC)C=C2)cc1 + hydrogen atom, [H] | 110.5 |
| C-H | CO[C]1C=CC(c2ccc(OC)cc2)C=C1 + hydrogen atom, [H] | 72.9 |
| C-H | [CH2]OC1C=CC(c2ccc(OC)cc2)C=C1 + hydrogen atom, [H] | 96.2 |

### COc1ccc(C2C=CCC=C2)cc1

| bond | radicals formed | bond dissociation enthalpy (kcal/mol) |
| --- | --- | --- |
| C-O | methyl radical, [CH3] + [O]c1ccc(C2C=CCC=C2)cc1 | 63.7 |
| C-O | methoxy radical, C[O] + [c]1ccc(C2C=CCC=C2)cc1 | 101.7 |
| C-C | COc1cc[c]cc1 + [CH]1C=CCC=C1 | 79.1 |
| C-H | [CH2]Oc1ccc(C2C=CCC=C2)cc1 + hydrogen atom, [H] | 97.4 |
| C-H | COc1[c]cc(C2C=CCC=C2)cc1 + hydrogen atom, [H] | 112.3 |
| C-H | COc1c[c]c(C2C=CCC=C2)cc1 + hydrogen atom, [H] | 112.4 |
| C-H | COc1ccc([C]2C=CCC=C2)cc1 + hydrogen atom, [H] | 70.3 |
| C-H | COc1ccc(C2[C]=CCC=C2)cc1 + hydrogen atom, [H] | 110.4 |
| C-H | COc1ccc(C2C=[C]CC=C2)cc1 + hydrogen atom, [H] | 109.6 |
| C-H | COc1ccc(C2C=C[CH]C=C2)cc1 + hydrogen atom, [H] | 75.9 |

### CP(C)C1C=CC(CO)C=C1

| bond | radicals formed | bond dissociation enthalpy (kcal/mol) |
| --- | --- | --- |
| C-P | methyl radical, [CH3] + C[P]C1C=CC(CO)C=C1 | 74.3 |
| C-P | C[P]C + OCC1C=C[CH]C=C1 | 49.5 |
| C-C | CP(C)C1C=C[CH]C=C1 + [CH2]O | 61.4 |
| C-O | [CH2]C1C=CC(P(C)C)C=C1 + hydroxyl radical, [OH] | 95.5 |
| C-H | [CH2]P(C)C1C=CC(CO)C=C1 + hydrogen atom, [H] | 98.1 |
| C-H | CP(C)[C]1C=CC(CO)C=C1 + hydrogen atom, [H] | 75.6 |
| C-H | CP(C)C1[C]=CC(CO)C=C1 + hydrogen atom, [H] | 109.0 |
| C-H | CP(C)C1C=[C]C(CO)C=C1 + hydrogen atom, [H] | 109.5 |
| C-H | CP(C)C1C=C[C](CO)C=C1 + hydrogen atom, [H] | 74.3 |
| C-H | CP(C)C1C=CC([CH]O)C=C1 + hydrogen atom, [H] | 93.4 |
| O-H | CP(C)C1C=CC(C[O])C=C1 + hydrogen atom, [H] | 105.3 |

### CS(=O)(=O)C1C=CCC=C1

| bond | radicals formed | bond dissociation enthalpy (kcal/mol) |
| --- | --- | --- |
| C-S | methyl radical, [CH3] + O=[S](=O)C1C=CCC=C1 | 71.5 |
| C-S | C[S](=O)=O + [CH]1C=CCC=C1 | 49.7 |
| C-H | [CH2]S(=O)(=O)C1C=CCC=C1 + hydrogen atom, [H] | 104.7 |
| C-H | CS(=O)(=O)[C]1C=CCC=C1 + hydrogen atom, [H] | 77.6 |
| C-H | CS(=O)(=O)C1[C]=CCC=C1 + hydrogen atom, [H] | 112.3 |
| C-H | CS(=O)(=O)C1C=[C]CC=C1 + hydrogen atom, [H] | 110.4 |
| C-H | CS(=O)(=O)C1C=C[CH]C=C1 + hydrogen atom, [H] | 75.1 |